A relaxed molecule, computed positions (bohr). Atoms in the order of the SMILES, hydrogens last

# CS(=O)(=O)COC(=O)/C=C/O

atom x y z
C1 1.904 -3.234 2.698
S2 1.298 -0.579 4.618
O3 0.326 -1.428 6.998
O4 3.449 1.055 4.508
C5 -1.317 0.994 3.136
O6 -0.673 2.053 0.776
C7 -1.255 0.634 -1.289
O8 -2.224 -1.426 -1.151
C9 -0.522 1.969 -3.589
C10 -0.965 0.870 -5.826
O11 -0.412 1.836 -8.099
H12 3.409 -4.254 3.658
H13 0.207 -4.377 2.562
H14 2.528 -2.607 0.846
H15 -2.873 -0.338 2.987
H16 -1.762 2.533 4.423
H17 0.354 3.804 -3.409
H18 -1.847 -0.966 -5.945
H19 0.375 3.462 -7.904

Bonds of each atom but hydrogen, with their lengths:
C1: S2 3.332, H12 2.056, H13 2.051, H14 2.052
S2: C1 3.332, O3 2.707, O4 2.703, C5 3.392
O3: S2 2.707
O4: S2 2.703
C5: S2 3.392, O6 2.666, H15 2.054, H16 2.055
O6: C5 2.666, C7 2.572
C7: O6 2.572, O8 2.281, C9 2.759
O8: C7 2.281
C9: C7 2.759, C10 2.531, H17 2.041
C10: C9 2.531, O11 2.531, H18 2.040
O11: C10 2.531, H19 1.817

Double bonds: S2=O3, S2=O4, C7=O8, C9=C10

Angles: C1–S2–O3 109°, C1–S2–O4 108°, C1–S2–C5 105°, O3–S2–O4 121°, O3–S2–C5 105°, O4–S2–C5 108°, S2–C5–O6 113°, C5–O6–C7 116°, O6–C7–O8 123°, O6–C7–C9 110°, O8–C7–C9 127°, C7–C9–C10 119°, C9–C10–O11 126°